# Vibrations (calculated, isolated molecules, harmonic)

## O/N=C\[C@@H](CCc1ncccn1)Cc1ccccc1, C15H17N3O

Frequencies (harmonic, cm-1): 17, 20, 34, 41, 55, 74, 101, 145, 161, 182, 237, 275, 292, 362, 390, 403, 406, 415, 429, 444, 490, 532, 557, 604, 629, 641, 655, 683, 715, 758, 792, 806, 810, 816, 861, 862, 885, 905, 923, 933, 959, 989, 997, 1004, 1005, 1009, 1014, 1018, 1032, 1051, 1078, 1096, 1104, 1121, 1141, 1171, 1172, 1201, 1207, 1228, 1236, 1240, 1279, 1290, 1316, 1328, 1332, 1342, 1364, 1374, 1379, 1389, 1414, 1464, 1471, 1483, 1487, 1497, 1509, 1534, 1611, 1623, 1631, 1653, 1705, 3035, 3050, 3058, 3070, 3083, 3104, 3133, 3164, 3172, 3174, 3174, 3177, 3186, 3194, 3206, 3221, 3847
Zero-point energy: 187.2 kcal/mol
Entropy at 298.15 K (vibrations below 60 cm^-1 counted as 60): 555.9 J/(mol K)
Rotational constants (GHz): 0.650, 0.221, 0.186

## CS(=O)(=O)[C@H]1C[C@H](NCc2cn[nH]n2)C1, C8H14N4O2S

Frequencies (harmonic, cm-1): 25, 40, 45, 66, 74, 145, 175, 193, 207, 238, 271, 302, 334, 344, 394, 436, 500, 513, 525, 544, 649, 670, 692, 720, 751, 772, 810, 835, 871, 893, 940, 959, 966, 970, 991, 1001, 1023, 1028, 1055, 1101, 1102, 1154, 1170, 1180, 1186, 1204, 1208, 1250, 1253, 1272, 1292, 1299, 1321, 1342, 1351, 1368, 1374, 1391, 1420, 1462, 1463, 1469, 1483, 1493, 1494, 1516, 1560, 3057, 3062, 3064, 3070, 3092, 3104, 3107, 3130, 3137, 3168, 3175, 3271, 3508, 3679
Zero-point energy: 148.3 kcal/mol
Entropy at 298.15 K (vibrations below 60 cm^-1 counted as 60): 508.6 J/(mol K)
Rotational constants (GHz): 1.094, 0.294, 0.262

## COCCC(=S)OCCCO, C7H14O3S

Frequencies (harmonic, cm-1): 38, 62, 98, 108, 114, 151, 174, 200, 239, 262, 306, 334, 347, 377, 492, 505, 530, 566, 602, 716, 826, 843, 912, 937, 964, 993, 1032, 1054, 1106, 1129, 1148, 1151, 1188, 1202, 1217, 1236, 1245, 1279, 1288, 1296, 1336, 1385, 1391, 1403, 1423, 1431, 1452, 1465, 1476, 1484, 1496, 1501, 1510, 1526, 1529, 3008, 3008, 3013, 3042, 3051, 3058, 3064, 3074, 3077, 3094, 3136, 3140, 3147, 3720
Zero-point energy: 134.0 kcal/mol
Entropy at 298.15 K (vibrations below 60 cm^-1 counted as 60): 466.8 J/(mol K)
Rotational constants (GHz): 0.982, 0.868, 0.541